## Electron affinities of radicals, calculated (gas phase, 298.15 K, ±2 kJ/mol)

| radical | anion | electron affinity (kJ/mol) |
| --- | --- | --- |
| NC(=O)COC(=O)[C](O)CO | NC(=O)COC(=O)[C-](O)CO | 192 |
| CC([NH])(C#N)C(F)F | CC([NH-])(C#N)C(F)F | 213 |
| NC(=O)[CH]OC(=O)C(O)CO | NC(=O)[CH-]OC(=O)C(O)CO | 219 |
| NC(=O)COC(=O)C([O])CO | NC(=O)COC(=O)C([O-])CO | 327 |
| [NH]C(=O)COC(=O)C(O)CO | [NH-]C(=O)COC(=O)C(O)CO | 355 |